Enthalpies of isomers, calculated (gas phase, 298.15 K):

C9H10F3N3O3S (±1.2 kJ/mol)

isomer: relative enthalpy (kJ/mol)
- CO[C@@H]1SC[C@@H](OC(F)(F)F)[C@@H]1Oc1ccnnn1: 0
- CO[C@@H]1SC[C@@H](OC(F)(F)F)[C@H]1Oc1ccnnn1: 3
- CO[C@@H]1SC[C@H](OC(F)(F)F)[C@H]1Oc1ccnnn1: 6
- CO[C@@H]1SC[C@H](OC(F)(F)F)[C@@H]1Oc1ccnnn1: 12

C9H17N (±0.8 kJ/mol)

- C=C[C@@H]1CCC[C@H](CC)N1: 0
- C=C[C@@H]1CCC[C@@H](CC)N1: 11

C8H17NS (±1.9 kJ/mol)

- CC(C)(C)[C@@H]1CCNCS1: 0
- NCC[C@@H]1CCCCSC1: 15
- CS[C@@H]1CCC[C@@H](C)CN1: 22
- CC(C)N1CCCCSC1: 46

C14H20N4S (±3 kJ/mol)

- N[C@@]1(Cc2ccc3nc[nH]c3c2)CCCSCNC1: 0
- C[C@@H]([C@@H]1CCSC1)[C@@H]1CC[C@H]1Cn1ncnc1C#N: 120
- C[C@@]12CS[C@H](N)[C@@H]1CC[C@@H](/C=C/c1cncnn1)C2: 123
- CSCC(C)(C)c1cncc2nnc(N(C)C)cc12: 133

C11H14ClNO4 (±1.1 kJ/mol)

- N[C@@H](Cl)Oc1cccc(OC/C=C/CO)c1O: 0
- N[C@@H](Cl)Oc1cccc(OC/C=C\CO)c1O: 1

C16H27N3O3S (±1.4 kJ/mol)

- O=C(N[C@@H]1CCO[C@@H]2CCO[C@@H]2C1)[C@]12CCCS[C@H]1CNCN2: 0
- O=C(N[C@@H]1CCO[C@@H]2CCO[C@@H]2C1)[C@@]12CCCS[C@@H]1CNCN2: 5
- O=C(N[C@@H]1CCO[C@@H]2CCO[C@@H]2C1)[C@]12CCCS[C@@H]1CNCN2: 6
- O=C(N[C@@H]1CCO[C@@H]2CCO[C@H]2C1)[C@@]12CCCS[C@@H]1CNCN2: 7

C5H7ClN3O2P (±0.9 kJ/mol)

- CP(C)O/N=C/c1onnc1Cl: 0
- CP(C)O/N=C\c1onnc1Cl: 9

C9H7FO (±2 kJ/mol)

- O=C/C=C/c1ccc(F)cc1: 0
- CC(=C=O)c1ccc(F)cc1: 14
- OCC#Cc1ccc(F)cc1: 118
- FC=C=COc1ccccc1: 172
- C#Cc1cc(C2CC2)oc1F: 260